Reaction thermochemistry, computed (isolated molecules, 298.15 K, ±0.7 kcal/mol):

{"reaction": "CC(C)(C)CC=CC(=O)CF + CO = COC(O)(C=CCC(C)(C)C)CF", "type": "addition of methanol to the carbonyl group", "delta_h_kcal_per_mol": -9.2, "gibbs_energy_of_reaction_kcal_per_mol": 4.4}
{"reaction": "CC(C)(C)CC=CC(=O)CF + Br = CC(C)(C)CCC(Br)C(=O)CF", "type": "addition of hydrogen bromide to the C=C bond", "delta_h_kcal_per_mol": -12.6, "gibbs_energy_of_reaction_kcal_per_mol": -1.2}
{"reaction": "CC(C)(C)CC=CC(=O)CF + ClCl = CC(C)(C)C(Cl)C=CC(=O)CF + Cl", "type": "chlorination of a saturated carbon", "delta_h_kcal_per_mol": -29.1, "gibbs_energy_of_reaction_kcal_per_mol": -28.3}
{"reaction": "CC(C)(C)CC=CC(=O)CF + Br = CC(C)(C)CC(Br)CC(=O)CF", "type": "addition of hydrogen bromide to the C=C bond", "delta_h_kcal_per_mol": -12.6, "gibbs_energy_of_reaction_kcal_per_mol": -1.2}
{"reaction": "CC(C)(C)CC=CC(=O)CF + Cl = CC(C)(C)CC(Cl)CC(=O)CF", "type": "addition of hydrogen chloride to the C=C bond", "delta_h_kcal_per_mol": -11.0, "gibbs_energy_of_reaction_kcal_per_mol": 0.3}
{"reaction": "CC(C)(C)CC=CC(=O)CF + Cl = CC(C)(C)CCC(Cl)C(=O)CF", "type": "addition of hydrogen chloride to the C=C bond", "delta_h_kcal_per_mol": -9.7, "gibbs_energy_of_reaction_kcal_per_mol": 1.6}
{"reaction": "CC(C)(C)CC=CC(=O)CF + C#N = CC(C)(C)CC=CC(O)(C#N)CF", "type": "addition of hydrogen cyanide to the carbonyl group", "delta_h_kcal_per_mol": -10.0, "gibbs_energy_of_reaction_kcal_per_mol": 1.8}
{"reaction": "CC(C)(C)CC=CC(=O)CF + C=CC=C = CC(C)(C)CC1CC=CCC1C(=O)CF", "type": "Diels-Alder reaction with 1,3-butadiene", "delta_h_kcal_per_mol": -35.7, "gibbs_energy_of_reaction_kcal_per_mol": -19.6}
{"reaction": "CC(=O)NCOC(=O)C(N)C#N + ClCl = N#CC(N)C(=O)OCNC(=O)CCl + Cl", "type": "chlorination of a saturated carbon", "delta_h_kcal_per_mol": -23.9, "gibbs_energy_of_reaction_kcal_per_mol": -23.2}
{"reaction": "CC(=O)NCOC(=O)C(N)C#N + C = CC#N + CC(=O)NCOC(=O)CN", "type": "exchange of groups with methane", "delta_h_kcal_per_mol": -2.2, "gibbs_energy_of_reaction_kcal_per_mol": -3.8}
{"reaction": "CC(=O)NCOC(=O)C(N)C#N + ClCl = CC(=O)NCOC(=O)C(N)(Cl)C#N + Cl", "type": "chlorination of a saturated carbon", "delta_h_kcal_per_mol": -26.0, "gibbs_energy_of_reaction_kcal_per_mol": -25.0}
{"reaction": "CC(=O)NCOC(=O)C(N)C#N + O = CC(=O)NCO + N#CC(N)C(=O)O", "type": "hydrolysis of the C(=O)-O bond", "delta_h_kcal_per_mol": 3.2, "gibbs_energy_of_reaction_kcal_per_mol": 1.4}
{"reaction": "CC(=O)NCOC(=O)C(N)C#N + O = CC(=O)NCOC(=O)C(N)C(N)=O", "type": "addition of water to the C≡N bond", "delta_h_kcal_per_mol": -24.4, "gibbs_energy_of_reaction_kcal_per_mol": -11.8}
{"reaction": "CC(=O)NCOC(=O)C(N)C#N + O = CC(=O)O + N#CC(N)C(=O)OCN", "type": "hydrolysis of the C(=O)-N bond", "delta_h_kcal_per_mol": 2.8, "gibbs_energy_of_reaction_kcal_per_mol": 1.1}
{"reaction": "CC(=O)NCOC(=O)C(N)C#N + C = CC + N#CC(N)C(=O)OCNC=O", "type": "exchange of groups with methane", "delta_h_kcal_per_mol": 9.5, "gibbs_energy_of_reaction_kcal_per_mol": 9.2}
{"reaction": "CC(=O)Nc1ncccc1[N+](=O)[O-] + ClCl = O=C(CCl)Nc1ncccc1[N+](=O)[O-] + Cl", "type": "chlorination of a saturated carbon", "delta_h_kcal_per_mol": -24.7, "gibbs_energy_of_reaction_kcal_per_mol": -23.8}
{"reaction": "CC(=O)Nc1ncccc1[N+](=O)[O-] + O = CC(=O)O + Nc1ncccc1[N+](=O)[O-]", "type": "hydrolysis of the C(=O)-N bond", "delta_h_kcal_per_mol": -6.4, "gibbs_energy_of_reaction_kcal_per_mol": -8.7}
{"reaction": "CC(=O)Nc1ncccc1[N+](=O)[O-] + 3 [H][H] = CC(=O)Nc1ncccc1N + 2 O", "type": "reduction of the nitro group with hydrogen", "delta_h_kcal_per_mol": -116.0, "gibbs_energy_of_reaction_kcal_per_mol": -113.0}
{"reaction": "CC(=O)Nc1ncccc1[N+](=O)[O-] + ClCl = CC(=O)Nc1nc(Cl)ccc1[N+](=O)[O-] + Cl", "type": "chlorination of the aromatic ring", "delta_h_kcal_per_mol": -30.4, "gibbs_energy_of_reaction_kcal_per_mol": -29.8}
{"reaction": "CC(=O)Nc1ncccc1[N+](=O)[O-] + O[N+](=O)[O-] = CC(=O)Nc1nccc([N+](=O)[O-])c1[N+](=O)[O-] + O", "type": "nitration of the aromatic ring with nitric acid", "delta_h_kcal_per_mol": -17.4, "gibbs_energy_of_reaction_kcal_per_mol": -15.9}
{"reaction": "CC(=O)Nc1ncccc1[N+](=O)[O-] + ClCl = CC(=O)Nc1nccc(Cl)c1[N+](=O)[O-] + Cl", "type": "chlorination of the aromatic ring", "delta_h_kcal_per_mol": -22.5, "gibbs_energy_of_reaction_kcal_per_mol": -22.1}
{"reaction": "CC(=O)Nc1ncccc1[N+](=O)[O-] + C = CC + O=CNc1ncccc1[N+](=O)[O-]", "type": "exchange of groups with methane", "delta_h_kcal_per_mol": 6.4, "gibbs_energy_of_reaction_kcal_per_mol": 5.4}
{"reaction": "CC(=O)Nc1ncccc1[N+](=O)[O-] + O[N+](=O)[O-] = CC(=O)Nc1ncc([N+](=O)[O-])cc1[N+](=O)[O-] + O", "type": "nitration of the aromatic ring with nitric acid", "delta_h_kcal_per_mol": -26.1, "gibbs_energy_of_reaction_kcal_per_mol": -24.8}